Calculated reaction thermochemistry (gas phase, 298.15 K, ±3 kJ/mol)

reaction	heat of reaction (kJ/mol)	Gibbs energy of reaction (kJ/mol)
CN1CCC(N)CC1 + chlorine, ClCl → CN1CCC(N)CC1Cl + hydrogen chloride, Cl	-153.3	-151.4
CN1CCC(N)CC1 + chlorine, ClCl → CN1CCC(N)(Cl)CC1 + hydrogen chloride, Cl	-157.3	-153.2